# Reaction energies (computed, isolated molecules, 298.15 K, machine-learned potential, ±2 kJ/mol)

reaction                                                                  type                                heat of reaction (kJ/mol)  Gibbs energy of reaction (kJ/mol)
COCC=N + chlorine, ClCl → COC(Cl)C=N + hydrogen chloride, Cl              chlorination of a saturated carbon  -136                       -134
COCC=N + chlorine, ClCl → N=CCOCCl + hydrogen chloride, Cl                chlorination of a saturated carbon  -132                       -129
CP(C)C=N + hydrogen, [H][H] → CP(C)CN                                     hydrogenation of the C=N bond       -99                        -63
CP(C)C=N + chlorine, ClCl → CP(C=N)CCl + hydrogen chloride, Cl            chlorination of a saturated carbon  -111                       -109
CS(=O)(=O)C=N + chlorine, ClCl → N=CS(=O)(=O)CCl + hydrogen chloride, Cl  chlorination of a saturated carbon  -92                        -91
CS(=O)(=O)C=N + hydrogen, [H][H] → CS(=O)(=O)CN                           hydrogenation of the C=N bond       -127                       -92